Reaction enthalpies from bond strengths, computed (isolated molecules, 298.15 K, bond dissociation enthalpies in kcal/mol, machine-learned potential, ±0.5 kcal/mol)

CON1C=CCC1 + ClCl (chlorine) -> Cl (hydrogen chloride) + CON1C=CC(Cl)C1; broken H-C in CON1C=CCC1 83.5, Cl-Cl in ClCl (chlorine) 57.8; formed H-Cl in Cl (hydrogen chloride) 103.0, C-Cl in CON1C=CC(Cl)C1 68.5; ΔH 141.3 - 171.5 = -30.2 kcal/mol

C=CC(N)C(=O)O + O (water) -> O=C(O)O + C=CCN; broken C-C in C=CC(N)C(=O)O 69.8, O-H in O (water) 118.6; formed C-O in O=C(O)O 111.2, C-H in C=CCN 77.4; ΔH 188.4 - 188.6 = -0.2 kcal/mol

FC(F)CO[SiH2]S + Cl (hydrogen chloride) -> FC(F)CO[SiH2]Cl + S (hydrogen sulfide); broken Si-S in FC(F)CO[SiH2]S 93.9, Cl-H in Cl (hydrogen chloride) 103.0; formed Si-Cl in FC(F)CO[SiH2]Cl 115.5, S-H in S (hydrogen sulfide) 90.9; ΔH 196.9 - 206.4 = -9.5 kcal/mol